Calculated electron affinities of radicals (isolated molecules, 298.15 K, machine-learned potential, ±0.5 kcal/mol)

radical,anion,electron affinity (kcal/mol)
CCC(O)C([O])P(C)C,CCC(O)C([O-])P(C)C,56.4
CCC([O])C(O)P(C)C,CCC([O-])C(O)P(C)C,65.3